Conformers of CC(=O)C[C@@H]1C[C@H]1/C=C/[Si](C)(C)C (computed, gas phase, atoms numbered as in the SMILES, hydrogens last, machine-learned potential, ±0.1 kcal/mol)

conformer	shape	relative energy (kcal/mol)
1	C1-C2-C4-C5 -168°; C2-C4-C5-C6 160°; C6-C7-C8-C9 100°; C8-C9-Si10-C11 2°	0.00
2	C1-C2-C4-C5 -62°; C2-C4-C5-C6 159°; C6-C7-C8-C9 89°; C8-C9-Si10-C11 121°	0.08
3	C1-C2-C4-C5 50°; C2-C4-C5-C6 142°; C6-C7-C8-C9 -2°; C8-C9-Si10-C11 0°	0.14
4	C1-C2-C4-C5 176°; C2-C4-C5-C6 -87°; C6-C7-C8-C9 16°; C8-C9-Si10-C11 -2°	0.35
5	C1-C2-C4-C5 63°; C2-C4-C5-C6 -89°; C6-C7-C8-C9 31°; C8-C9-Si10-C11 178°	1.78